Computed effects of one substituent (isolated molecules, 298.15 K, ±0.5 kcal/mol)

**Bond dissociation enthalpy**

| substituent | molecule | product | bond dissociation enthalpy (kcal/mol) |
| --- | --- | --- | --- |
| bromo | OCCCCCBr | [CH2]CCO + [CH2]CBr | 87.4 |
| methylthio | CSCCCCCO | [CH2]CSC + [CH2]CCO | 88.1 |
| mercapto | OCCCCCS | [CH2]CCO + [CH2]CS | 88.1 |
| tert-butyl | CC(C)(C)CCCCCO | [CH2]CC(C)(C)C + [CH2]CCO | 88.3 |
| isopropyl | CC(C)CCCCCO | [CH2]CC(C)C + [CH2]CCO | 88.6 |
| ethyl | CCCCCCCO | [CH2]CCC + [CH2]CCO | 88.7 |
| cyclopropyl | OCCCCCC1CC1 | [CH2]CCO + [CH2]CC1CC1 | 88.8 |
| hydroxymethyl | OCCCCCCO | [CH2]CCO + [CH2]CCO | 88.8 |
| methyl | CCCCCCO | [CH2]CC + [CH2]CCO | 88.8 |
| methylsulfonyl | CS(=O)(=O)CCCCCO | [CH2]CS(C)(=O)=O + [CH2]CCO | 89.1 |
| formyl | O=CCCCCCO | [CH2]CC=O + [CH2]CCO | 89.1 |
| vinyl | C=CCCCCCO | [CH2]CC=C + [CH2]CCO | 89.1 |
| benzyl | OCCCCCCc1ccccc1 | [CH2]CCO + [CH2]CCc1ccccc1 | 89.1 |
| chloro | OCCCCCCl | [CH2]CCO + [CH2]CCl | 89.2 |
| phenyl | OCCCCCc1ccccc1 | [CH2]CCO + [CH2]Cc1ccccc1 | 89.4 |
| carboxy | O=C(O)CCCCCO | [CH2]CC(=O)O + [CH2]CCO | 89.5 |
| dimethylamino | CN(C)CCCCCO | [CH2]CN(C)C + [CH2]CCO | 89.8 |
| hydroxy | OCCCCCO | [CH2]CO + [CH2]CCO | 89.9 |
| fluoro | OCCCCCF | [CH2]CCO + [CH2]CF | 89.9 |
| methoxy | COCCCCCO | [CH2]COC + [CH2]CCO | 90.1 |
| carbamoyl | NC(=O)CCCCCO | [CH2]CC(N)=O + [CH2]CCO | 90.1 |
| ethynyl | C#CCCCCCO | C#CC[CH2] + [CH2]CCO | 90.2 |
| trifluoromethyl | OCCCCCC(F)(F)F | [CH2]CCO + [CH2]CC(F)(F)F | 90.3 |
| acetyl | CC(=O)CCCCCO | [CH2]CC(C)=O + [CH2]CCO | 90.6 |
| amino | NCCCCCO | [CH2]CN + [CH2]CCO | 90.7 |
| cyano | N#CCCCCCO | [CH2]CC#N + [CH2]CCO | 91.0 |
| aminomethyl | NCCCCCCO | [CH2]CCN + [CH2]CCO | 91.1 |
| nitro | O=[N+]([O-])CCCCCO | [CH2]C[N+](=O)[O-] + [CH2]CCO | 91.1 |
| methoxycarbonyl | COC(=O)CCCCCO | [CH2]CC(=O)OC + [CH2]CCO | 91.4 |
| acetamido | CC(=O)NCCCCCO | [CH2]CNC(C)=O + [CH2]CCO | 92.0 |
| acetoxy | CC(=O)OCCCCCO | [CH2]COC(C)=O + [CH2]CCO | 92.3 |

| substituent | molecule | product | bond dissociation enthalpy (kcal/mol) |
| --- | --- | --- | --- |
| amino | Cc1cccc2ccc(N)cc12 | Cc1cc[c]c2ccc(N)cc12 + [H] | 113.0 |
| dimethylamino | Cc1cccc2ccc(N(C)C)cc12 | Cc1cc[c]c2ccc(N(C)C)cc12 + [H] | 113.1 |
| cyclopropyl | Cc1cccc2ccc(C3CC3)cc12 | Cc1cc[c]c2ccc(C3CC3)cc12 + [H] | 113.1 |
| benzyl | Cc1cccc2ccc(Cc3ccccc3)cc12 | Cc1cc[c]c2ccc(Cc3ccccc3)cc12 + [H] | 113.2 |
| ethyl | CCc1ccc2cccc(C)c2c1 | CCc1ccc2[c]ccc(C)c2c1 + [H] | 113.2 |
| methoxy | COc1ccc2cccc(C)c2c1 | COc1ccc2[c]ccc(C)c2c1 + [H] | 113.2 |
| methyl | Cc1ccc2cccc(C)c2c1 | Cc1ccc2[c]ccc(C)c2c1 + [H] | 113.2 |
| isopropyl | Cc1cccc2ccc(C(C)C)cc12 | Cc1cc[c]c2ccc(C(C)C)cc12 + [H] | 113.2 |
| acetamido | CC(=O)Nc1ccc2cccc(C)c2c1 | CC(=O)Nc1ccc2[c]ccc(C)c2c1 + [H] | 113.2 |
| tert-butyl | Cc1cccc2ccc(C(C)(C)C)cc12 | Cc1cc[c]c2ccc(C(C)(C)C)cc12 + [H] | 113.2 |
| aminomethyl | Cc1cccc2ccc(CN)cc12 | Cc1cc[c]c2ccc(CN)cc12 + [H] | 113.2 |
| hydroxy | Cc1cccc2ccc(O)cc12 | Cc1cc[c]c2ccc(O)cc12 + [H] | 113.2 |
| phenyl | Cc1cccc2ccc(-c3ccccc3)cc12 | Cc1cc[c]c2ccc(-c3ccccc3)cc12 + [H] | 113.2 |
| H | 1-methylnaphthalene, Cc1cccc2ccccc12 | Cc1cc[c]c2ccccc12 + [H] | 113.2 |
| hydroxymethyl | Cc1cccc2ccc(CO)cc12 | Cc1cc[c]c2ccc(CO)cc12 + [H] | 113.3 |
| vinyl | C=Cc1ccc2cccc(C)c2c1 | C=Cc1ccc2[c]ccc(C)c2c1 + [H] | 113.3 |
| mercapto | Cc1cccc2ccc(S)cc12 | Cc1cc[c]c2ccc(S)cc12 + [H] | 113.3 |
| methylthio | CSc1ccc2cccc(C)c2c1 | CSc1ccc2[c]ccc(C)c2c1 + [H] | 113.3 |
| fluoro | Cc1cccc2ccc(F)cc12 | Cc1cc[c]c2ccc(F)cc12 + [H] | 113.3 |
| acetoxy | CC(=O)Oc1ccc2cccc(C)c2c1 | CC(=O)Oc1ccc2[c]ccc(C)c2c1 + [H] | 113.3 |
| carbamoyl | Cc1cccc2ccc(C(N)=O)cc12 | Cc1cc[c]c2ccc(C(N)=O)cc12 + [H] | 113.4 |
| ethynyl | C#Cc1ccc2cccc(C)c2c1 | C#Cc1ccc2[c]ccc(C)c2c1 + [H] | 113.4 |
| chloro | Cc1cccc2ccc(Cl)cc12 | Cc1cc[c]c2ccc(Cl)cc12 + [H] | 113.4 |
| bromo | Cc1cccc2ccc(Br)cc12 | Cc1cc[c]c2ccc(Br)cc12 + [H] | 113.4 |
| methoxycarbonyl | COC(=O)c1ccc2cccc(C)c2c1 | COC(=O)c1ccc2[c]ccc(C)c2c1 + [H] | 113.4 |
| acetyl | CC(=O)c1ccc2cccc(C)c2c1 | CC(=O)c1ccc2[c]ccc(C)c2c1 + [H] | 113.5 |
| carboxy | Cc1cccc2ccc(C(=O)O)cc12 | Cc1cc[c]c2ccc(C(=O)O)cc12 + [H] | 113.5 |
| formyl | Cc1cccc2ccc(C=O)cc12 | Cc1cc[c]c2ccc(C=O)cc12 + [H] | 113.5 |
| trifluoromethyl | Cc1cccc2ccc(C(F)(F)F)cc12 | Cc1cc[c]c2ccc(C(F)(F)F)cc12 + [H] | 113.6 |
| methylsulfonyl | Cc1cccc2ccc(S(C)(=O)=O)cc12 | Cc1cc[c]c2ccc(S(C)(=O)=O)cc12 + [H] | 113.6 |
| cyano | Cc1cccc2ccc(C#N)cc12 | Cc1cc[c]c2ccc(C#N)cc12 + [H] | 113.6 |
| nitro | Cc1cccc2ccc([N+](=O)[O-])cc12 | Cc1cc[c]c2ccc([N+](=O)[O-])cc12 + [H] | 113.7 |

**Proton affinity**

| substituent | molecule | product | proton affinity (kcal/mol) |
| --- | --- | --- | --- |
| cyano | COC(C)(O)CC#N | C[OH+]C(C)(O)CC#N | 189.1 |
| fluoro | COC(C)(O)CF | C[OH+]C(C)(O)CF | 195.6 |
| chloro | COC(C)(O)CCl | C[OH+]C(C)(O)CCl | 197.1 |
| H | COC(C)(C)O | C[OH+]C(C)(C)O | 198.7 |
| hydroxy | COC(C)(O)CO | C[OH+]C(C)(O)CO | 199.3 |
| vinyl | C=CCC(C)(O)OC | C=CCC(C)(O)[OH+]C | 202.1 |
| phenyl | COC(C)(O)Cc1ccccc1 | C[OH+]C(C)(O)Cc1ccccc1 | 205.9 |
| dihydroxyboryl | COC(C)(O)CB(O)O | C[OH+]C(C)(O)CB(O)O | 207.2 |